Calculated bonds broken and formed (isolated molecules, 298.15 K, bond dissociation enthalpies in kcal/mol, ±0.5 kcal/mol)

CC=C(O)CC(F)(F)F + C → CC=C(C)O + CC(F)(F)F
Broken: C-C in CC=C(O)CC(F)(F)F 103.3, C-H in C 104.7
Formed: C-C in CC=C(C)O 102.5, C-H in CC(F)(F)F 106.1
ΔH = 208.0 - 208.6 = -0.6 kcal/mol